## Acidities (computed, gas phase, 298.15 K, machine-learned potential, ±0.5 kcal/mol)

### COCNC(=O)CCl

ion formed,atom,deprotonation enthalpy (kcal/mol)
COC[N-]C(=O)CCl,N,350.7
COCNC(=O)[CH-]Cl,C,362.1

### CC(=O)C(C)CCS

ion formed,atom,deprotonation enthalpy (kcal/mol)
CC(=O)C(C)CC[S-],S,346.1
[CH2-]C(=O)C(C)CCS,C,361.1
CC(=O)[C-](C)CCS,C,365.1

### C#CC=CCC#CC

ion formed,atom,deprotonation enthalpy (kcal/mol)
[C-]#CC=CCC#CC,C,372.0

### O=C1CCC([N+](=O)[O-])CC1CO

ion formed,atom,deprotonation enthalpy (kcal/mol)
O=C1[CH-]CC([N+](=O)[O-])CC1CO,C,343.9
O=C1CC[C-]([N+](=O)[O-])CC1CO,C,345.6
O=C1CCC([N+](=O)[O-])C[C-]1CO,C,345.6
O=C1CCC([N+](=O)[O-])CC1C[O-],O,358.3

### COC(=O)CN=CCS(C)(=O)=O

ion formed,atom,deprotonation enthalpy (kcal/mol)
COC(=O)CN=C[CH-]S(C)(=O)=O,C,343.4
COC(=O)[CH-]N=CCS(C)(=O)=O,C,346.3
[CH2-]S(=O)(=O)CC=NCC(=O)OC,C,363.6

### CCC1CN(C(C)=O)CCO1

ion formed,atom,deprotonation enthalpy (kcal/mol)
[CH2-]C(=O)N1CCOC(CC)C1,C,372.0

### C#CCC(O)C=CC=O

ion formed,atom,deprotonation enthalpy (kcal/mol)
C#CCC([O-])C=CC=O,O,355.4
[C-]#CCC(O)C=CC=O,C,363.9

### C#CNC(=O)c1c(Br)cnnc1C(=C)CCCO

ion formed,atom,deprotonation enthalpy (kcal/mol)
C#C[N-]C(=O)c1c(Br)cnnc1C(=C)CCCO,N,320.5
[C-]#CNC(=O)c1c(Br)cnnc1C(=C)CCCO,C,348.1

### NCc1cccc(CCCO)c1

ion formed,atom,deprotonation enthalpy (kcal/mol)
NCc1cccc(CCC[O-])c1,O,367.2
[NH-]Cc1cccc(CCCO)c1,N,388.4